# Computed binding of pairs of molecules (isolated molecules, best geometry found, against the relaxed molecules far apart, machine-learned potential, ±0.1 kcal/mol)

pair: binding energy (kcal/mol)
FC/C=C/Cl with Br: 3.3